**Proton affinities of COC1CCCCC2CCCCC21CCO (computed, isolated molecules, 298.15 K, from a machine-learned potential, ±3 kJ/mol)**

ion formed: atom; proton affinity (kJ/mol)
- C[OH+]C1CCCCC2CCCCC21CCO: O; 897